Conformers, calculated (isolated molecules, atoms numbered as in the SMILES, hydrogens last, machine-learned potential, ±0.4 kJ/mol):

CO[C@@H]1c2cncnc2[C@@H](B(O)O)[C@@H](CO)S[C@@]1(SC)C(C)=O:

{"conformer": "1", "shape": "C1-O2-C3-C4 -80°; C9-C10-B11-O12 169°; C10-B11-O12-H31 -3°; C10-B11-O13-H32 -1°; C10-C14-C15-O16 69°; hydrogen bond O12-H···O16 1.81 Å", "relative_energy_kj_per_mol": 0.00}
{"conformer": "2", "shape": "C1-O2-C3-C4 -72°; C9-C10-B11-O12 38°; C10-B11-O12-H31 177°; C10-B11-O13-H32 -7°; C10-C14-C15-O16 -50°; hydrogen bond O13-H···O16 2.07 Å", "relative_energy_kj_per_mol": 13.40}
{"conformer": "3", "shape": "C1-O2-C3-C4 -96°; C9-C10-B11-O12 -63°; C10-B11-O12-H31 0°; C10-B11-O13-H32 -6°; C10-C14-C15-O16 -174°", "relative_energy_kj_per_mol": 14.61}
{"conformer": "4", "shape": "C1-O2-C3-C4 -93°; C9-C10-B11-O12 21°; C10-B11-O12-H31 -174°; C10-B11-O13-H32 2°; C10-C14-C15-O16 59°", "relative_energy_kj_per_mol": 17.19}
{"conformer": "5", "shape": "C1-O2-C3-C4 -77°; C9-C10-B11-O12 71°; C10-B11-O12-H31 -174°; C10-B11-O13-H32 -5°; C10-C14-C15-O16 -52°", "relative_energy_kj_per_mol": 24.58}

CO[C@@H]1c2cncnc2[C@@H](B(O)O)[C@@H](CO)S[C@]1(SC)C(C)=O:

{"conformer": "1", "shape": "C1-O2-C3-C4 -66°; C9-C10-B11-O12 -173°; C10-B11-O12-H31 -179°; C10-B11-O13-H32 1°; C10-C14-C15-O16 -170°; hydrogen bond O13-H···N8 1.84 Å", "relative_energy_kj_per_mol": 0.00}
{"conformer": "2", "shape": "C1-O2-C3-C4 -87°; C9-C10-B11-O12 -8°; C10-B11-O12-H31 -1°; C10-B11-O13-H32 178°; C10-C14-C15-O16 -56°", "relative_energy_kj_per_mol": 18.67}
{"conformer": "3", "shape": "C1-O2-C3-C4 -83°; C9-C10-B11-O12 64°; C10-B11-O12-H31 0°; C10-B11-O13-H32 2°; C10-C14-C15-O16 -57°", "relative_energy_kj_per_mol": 24.80}
{"conformer": "4", "shape": "C1-O2-C3-C4 -88°; C9-C10-B11-O12 10°; C10-B11-O12-H31 -177°; C10-B11-O13-H32 0°; C10-C14-C15-O16 -164°", "relative_energy_kj_per_mol": 31.39}
{"conformer": "5", "shape": "C1-O2-C3-C4 -68°; C9-C10-B11-O12 65°; C10-B11-O12-H31 13°; C10-B11-O13-H32 5°; C10-C14-C15-O16 62°", "relative_energy_kj_per_mol": 37.35}

CO[C@@H]1c2cncnc2[C@@H](B(O)O)[C@H](CO)S[C@@]1(SC)C(C)=O:

{"conformer": "1", "shape": "C1-O2-C3-C4 -87°; C9-C10-B11-O12 -54°; C10-B11-O12-H31 3°; C10-B11-O13-H32 -177°; C10-C14-C15-O16 47°; hydrogen bond O12-H···N8 2.18 Å; hydrogen bond O16-H···O13 2.18 Å", "relative_energy_kj_per_mol": 0.00}
{"conformer": "2", "shape": "C1-O2-C3-C4 -78°; C9-C10-B11-O12 131°; C10-B11-O12-H31 179°; C10-B11-O13-H32 2°; C10-C14-C15-O16 -64°; hydrogen bond O13-H···N8 2.16 Å", "relative_energy_kj_per_mol": 17.08}
{"conformer": "3", "shape": "C1-O2-C3-C4 -82°; C9-C10-B11-O12 -173°; C10-B11-O12-H31 -178°; C10-B11-O13-H32 -179°; C10-C14-C15-O16 169°", "relative_energy_kj_per_mol": 27.72}
{"conformer": "4", "shape": "C1-O2-C3-C4 -79°; C9-C10-B11-O12 122°; C10-B11-O12-H31 -7°; C10-B11-O13-H32 -1°; C10-C14-C15-O16 173°", "relative_energy_kj_per_mol": 28.84}
{"conformer": "5", "shape": "C1-O2-C3-C4 -85°; C9-C10-B11-O12 -152°; C10-B11-O12-H31 -177°; C10-B11-O13-H32 178°; C10-C14-C15-O16 -72°", "relative_energy_kj_per_mol": 33.12}

CO[C@@H]1c2nc(NNCN)oc2SC[C@@H]1C:

{"conformer": "1", "shape": "C1-O2-C3-C4 -69°; N5-C6-N7-N8 -13°; C6-N7-N8-C9 89°; N7-N8-C9-N10 -175°; N8-C9-N10-H25 -51°", "relative_energy_kj_per_mol": 0.00}
{"conformer": "2", "shape": "C1-O2-C3-C4 -65°; N5-C6-N7-N8 15°; C6-N7-N8-C9 -89°; N7-N8-C9-N10 176°; N8-C9-N10-H25 75°", "relative_energy_kj_per_mol": 3.51}
{"conformer": "3", "shape": "C1-O2-C3-C4 -71°; N5-C6-N7-N8 -14°; C6-N7-N8-C9 89°; N7-N8-C9-N10 -176°; N8-C9-N10-H25 165°", "relative_energy_kj_per_mol": 3.61}
{"conformer": "4", "shape": "C1-O2-C3-C4 -67°; N5-C6-N7-N8 155°; C6-N7-N8-C9 93°; N7-N8-C9-N10 71°; N8-C9-N10-H25 53°", "relative_energy_kj_per_mol": 4.31}
{"conformer": "5", "shape": "C1-O2-C3-C4 -66°; N5-C6-N7-N8 150°; C6-N7-N8-C9 92°; N7-N8-C9-N10 -177°; N8-C9-N10-H25 164°", "relative_energy_kj_per_mol": 10.45}

CO[C@@H]1c2nc(NNCN)oc2SC[C@H]1C:

{"conformer": "1", "shape": "C1-O2-C3-C4 -63°; N5-C6-N7-N8 14°; C6-N7-N8-C9 -90°; N7-N8-C9-N10 173°; N8-C9-N10-H25 52°", "relative_energy_kj_per_mol": 0.00}
{"conformer": "2", "shape": "C1-O2-C3-C4 -66°; N5-C6-N7-N8 -138°; C6-N7-N8-C9 92°; N7-N8-C9-N10 51°; N8-C9-N10-H25 -148°", "relative_energy_kj_per_mol": 5.04}
{"conformer": "3", "shape": "C1-O2-C3-C4 -63°; N5-C6-N7-N8 21°; C6-N7-N8-C9 -80°; N7-N8-C9-N10 105°; N8-C9-N10-H25 -71°; hydrogen bond N10-H···N5 2.28 Å", "relative_energy_kj_per_mol": 6.37}
{"conformer": "4", "shape": "C1-O2-C3-C4 -64°; N5-C6-N7-N8 144°; C6-N7-N8-C9 -49°; N7-N8-C9-N10 179°; N8-C9-N10-H25 50°", "relative_energy_kj_per_mol": 9.38}
{"conformer": "5", "shape": "C1-O2-C3-C4 -83°; N5-C6-N7-N8 136°; C6-N7-N8-C9 -43°; N7-N8-C9-N10 -68°; N8-C9-N10-H25 -49°", "relative_energy_kj_per_mol": 11.28}

CO[C@@H]1c2nc[nH]c2[C@@](CSC)([C@@H](C)CO)CO[C@@H]1CN:

{"conformer": "1", "shape": "C1-O2-C3-C4 -71°; C8-C9-C10-S11 66°; C9-C10-S11-C12 -94°; C8-C9-C13-C14 64°; C9-C13-C15-O16 173°", "relative_energy_kj_per_mol": 0.00}
{"conformer": "2", "shape": "C1-O2-C3-C4 -69°; C8-C9-C10-S11 67°; C9-C10-S11-C12 -91°; C8-C9-C13-C14 -153°; C9-C13-C15-O16 -59°; hydrogen bond N7-H···O16 1.82 Å", "relative_energy_kj_per_mol": 1.65}
{"conformer": "3", "shape": "C1-O2-C3-C4 -62°; C8-C9-C10-S11 -177°; C9-C10-S11-C12 100°; C8-C9-C13-C14 145°; C9-C13-C15-O16 63°; hydrogen bond N7-H···O16 1.90 Å", "relative_energy_kj_per_mol": 2.05}
{"conformer": "4", "shape": "C1-O2-C3-C4 -69°; C8-C9-C10-S11 69°; C9-C10-S11-C12 94°; C8-C9-C13-C14 44°; C9-C13-C15-O16 160°", "relative_energy_kj_per_mol": 11.34}
{"conformer": "5", "shape": "C1-O2-C3-C4 -65°; C8-C9-C10-S11 174°; C9-C10-S11-C12 164°; C8-C9-C13-C14 156°; C9-C13-C15-O16 109°; hydrogen bond N7-H···O16 1.88 Å", "relative_energy_kj_per_mol": 12.34}